Computed electron affinities of radicals (gas phase, 298.15 K, from a machine-learned potential, ±2 kJ/mol)

radical	anion	electron affinity (kJ/mol)
O=C([CH]O)CC(=O)CF	O=C([CH-]O)CC(=O)CF	197.7
O=C([CH]F)CC(=O)CO	O=C([CH-]F)CC(=O)CO	262.9
[O]CC(=O)CC(=O)CF	O=C(C[O-])CC(=O)CF	274.9
O=C(O)[CH]C(=O)C1CC1	O=C(O)[CH-]C(=O)C1CC1	310.9
O=C(O)[CH]C(=O)O	O=C(O)[CH-]C(=O)O	312.7
O=C([CH]C(=O)CF)CO	O=C([CH-]C(=O)CF)CO	322.3
O=C(O)[CH]C(=O)Cl	O=C(O)[CH-]C(=O)Cl	367.0
[O]C(=O)CC(=O)C1CC1	O=C([O-])CC(=O)C1CC1	367.0
[O]C(=O)CC(=O)Cl	O=C([O-])CC(=O)Cl	400.5
[O]C(=O)CC(=O)O	O=C([O-])CC(=O)O	442.7